**Conformers (computed, isolated molecules, atoms numbered as in the SMILES, hydrogens last, ±0.1 kcal/mol)**

C[C@H](C(=O)c1nsc(B(O)O)n1)[C@H](O)Sc1nnon1

conformer	shape	ΔE (kcal/mol)
1	C1-C2-C3-O4 -86°; C2-C3-C5-N6 4°; S7-C8-B9-O10 -1°; C8-B9-O10-H25 180°; C8-B9-O11-H26 0°; hydrogen bond O14-H···N17 2.19 Å	0.00
2	C1-C2-C3-O4 -88°; C2-C3-C5-N6 -2°; S7-C8-B9-O10 179°; C8-B9-O10-H25 0°; C8-B9-O11-H26 -180°	1.79
3	C1-C2-C3-O4 -11°; C2-C3-C5-N6 -11°; S7-C8-B9-O10 0°; C8-B9-O10-H25 180°; C8-B9-O11-H26 0°	1.98
4	C1-C2-C3-O4 -11°; C2-C3-C5-N6 168°; S7-C8-B9-O10 5°; C8-B9-O10-H25 -179°; C8-B9-O11-H26 2°; hydrogen bond O11-H···N18 2.17 Å	3.36
5	C1-C2-C3-O4 -51°; C2-C3-C5-N6 -2°; S7-C8-B9-O10 179°; C8-B9-O10-H25 0°; C8-B9-O11-H26 180°	3.53

C[C@H]([C@H]([C@H](Br)O[C@@H]1CCCCN1)P(C)C)n1nnnc1N

conformer	shape	ΔE (kcal/mol)
1	C1-C2-C3-C4 86°; C2-C3-C4-Br5 70°; C3-C4-O6-C7 -157°; C4-O6-C7-C8 -112°; C2-C3-P13-C14 -165°; O6 on C7 equatorial	0.00
2	C1-C2-C3-C4 -161°; C2-C3-C4-Br5 -68°; C3-C4-O6-C7 -136°; C4-O6-C7-C8 73°; C2-C3-P13-C14 -86°; O6 on C7 equatorial	0.14
3	C1-C2-C3-C4 81°; C2-C3-C4-Br5 61°; C3-C4-O6-C7 -153°; C4-O6-C7-C8 -149°; C2-C3-P13-C14 48°; O6 on C7 equatorial	1.43
4	C1-C2-C3-C4 -178°; C2-C3-C4-Br5 82°; C3-C4-O6-C7 -177°; C4-O6-C7-C8 169°; C2-C3-P13-C14 -106°; O6 on C7 equatorial	2.31
5	C1-C2-C3-C4 61°; C2-C3-C4-Br5 -84°; C3-C4-O6-C7 -160°; C4-O6-C7-C8 -156°; C2-C3-P13-C14 167°; O6 on C7 equatorial	3.76

C[C@H](C(C)(C)C)C(C)(C)c1coc(NCF)n1

conformer	shape	ΔE (kcal/mol)
1	C1-C2-C3-C4 -170°; C1-C2-C7-C8 74°; C2-C7-C10-C11 -135°; O12-C13-N14-C15 164°; C13-N14-C15-F16 -76°	0.00
2	C1-C2-C3-C4 -46°; C1-C2-C7-C8 74°; C2-C7-C10-C11 -136°; O12-C13-N14-C15 -29°; C13-N14-C15-F16 -70°	0.62
3	C1-C2-C3-C4 162°; C1-C2-C7-C8 -67°; C2-C7-C10-C11 -119°; O12-C13-N14-C15 -29°; C13-N14-C15-F16 -71°	1.72
4	C1-C2-C3-C4 -174°; C1-C2-C7-C8 -40°; C2-C7-C10-C11 117°; O12-C13-N14-C15 -27°; C13-N14-C15-F16 -70°	1.98

C[C@H]([C@@H](C)[C@@]1(Br)CCc2[nH]ccc2C1)[N+](=O)[O-]

conformer	shape	ΔE (kcal/mol)
1	C1-C2-C3-C4 30°; C2-C3-C5-Br6 -66°; C1-C2-N15-O16 -92°	0.00
2	C1-C2-C3-C4 -38°; C2-C3-C5-Br6 -68°; C1-C2-N15-O16 31°	0.12
3	C1-C2-C3-C4 -22°; C2-C3-C5-Br6 -55°; C1-C2-N15-O16 -140°	0.54
4	C1-C2-C3-C4 -31°; C2-C3-C5-Br6 65°; C1-C2-N15-O16 67°	1.54